Vibrations (calculated, gas phase, harmonic):

COC(=O)C/C=C/c1cccc(OC)c1, C12H14O3

Frequencies (harmonic, cm-1): 20, 23, 43, 79, 98, 115, 150, 169, 192, 219, 255, 268, 282, 300, 334, 404, 456, 463, 495, 563, 584, 606, 624, 694, 710, 761, 789, 828, 870, 902, 911, 951, 985, 989, 993, 1012, 1030, 1084, 1098, 1125, 1177, 1182, 1186, 1190, 1199, 1219, 1225, 1244, 1291, 1305, 1322, 1344, 1363, 1400, 1460, 1468, 1480, 1493, 1497, 1507, 1509, 1517, 1529, 1637, 1650, 1713, 1796, 3022, 3027, 3066, 3090, 3111, 3139, 3149, 3159, 3180, 3181, 3181, 3196, 3212, 3220
Zero-point energy: 624 kJ/mol
Entropy at 298.15 K (vibrations below 60 cm^-1 counted as 60): 517.8 J/(mol K)
Rotational constants (GHz): 1.213, 0.227, 0.195

O=C[C@H](/C=C/C(F)(F)F)OC(F)(F)F, C6H4F6O2

Frequencies (harmonic, cm-1): 24, 31, 57, 64, 90, 117, 140, 192, 206, 253, 345, 385, 418, 426, 477, 511, 531, 563, 583, 633, 667, 688, 734, 844, 876, 910, 951, 1001, 1042, 1078, 1145, 1181, 1187, 1204, 1268, 1273, 1304, 1318, 1322, 1354, 1369, 1410, 1741, 1794, 2973, 3072, 3202, 3222
Zero-point energy: 276 kJ/mol
Entropy at 298.15 K (vibrations below 60 cm^-1 counted as 60): 491.0 J/(mol K)
Rotational constants (GHz): 1.066, 0.327, 0.277

C=CC/C=C/C(=O)OCC=C, C9H12O2

Frequencies (harmonic, cm-1): 40, 41, 65, 84, 89, 137, 170, 209, 246, 310, 343, 371, 412, 484, 502, 648, 687, 698, 764, 846, 896, 914, 935, 943, 952, 968, 990, 1011, 1023, 1028, 1039, 1058, 1140, 1194, 1201, 1255, 1305, 1309, 1319, 1322, 1335, 1368, 1400, 1455, 1464, 1476, 1492, 1696, 1698, 1708, 1775, 3021, 3058, 3076, 3140, 3143, 3145, 3153, 3164, 3184, 3207, 3238, 3239
Zero-point energy: 500 kJ/mol
Entropy at 298.15 K (vibrations below 60 cm^-1 counted as 60): 463.7 J/(mol K)
Rotational constants (GHz): 2.667, 0.400, 0.372

CC(=O)Oc1cc(N)cc(OC(C)=O)c1, C10H11NO4

Frequencies (harmonic, cm-1): 22, 26, 52, 64, 83, 93, 95, 118, 230, 255, 272, 284, 287, 293, 335, 364, 516, 527, 529, 562, 575, 579, 599, 615, 643, 686, 716, 738, 843, 846, 853, 898, 927, 1001, 1007, 1021, 1043, 1047, 1070, 1070, 1130, 1150, 1191, 1242, 1258, 1282, 1350, 1370, 1408, 1409, 1480, 1481, 1487, 1487, 1514, 1516, 1655, 1660, 1676, 1822, 1825, 3068, 3068, 3143, 3143, 3184, 3184, 3210, 3211, 3229, 3570, 3671
Zero-point energy: 525 kJ/mol
Entropy at 298.15 K (vibrations below 60 cm^-1 counted as 60): 525.0 J/(mol K)
Rotational constants (GHz): 1.017, 0.324, 0.269